Relaxed molecules, calculated positions (Å). Atoms in no particular order

atom x y z
H1 -0.683 0.950 2.237
S2 0.691 1.327 -0.783
H3 1.296 -1.426 -0.569
N4 -0.190 -1.137 2.242
C5 0.428 -1.873 1.343
H6 -0.891 2.020 -2.383
H7 -1.667 1.680 -0.808
O8 1.584 0.611 -1.732
C9 -0.236 0.127 1.709
H10 -1.166 0.326 -1.875
C11 -0.939 1.335 -1.540
C12 0.351 0.131 0.470
H13 0.651 -2.920 1.439
N14 0.771 -1.153 0.248

Bonds of each atom but hydrogen, with their lengths:
S2: O8 1.487, C11 1.797, C12 1.765
N4: C5 1.316, C9 1.373
C5: N4 1.316, H13 1.075, N14 1.355
O8: S2 1.487
C9: H1 1.075, N4 1.373, C12 1.371
C11: S2 1.797, H6 1.087, H7 1.089, H10 1.087
C12: S2 1.765, C9 1.371, N14 1.369
N14: H3 1.009, C5 1.355, C12 1.369

Double bond: S2=O8
Aromatic bonds: N4:C5, N4:C9, C5:N14, C9:C12, C12:N14

SMILES: C[S@](=O)c1cnc[nH]1

Atoms in the order of the SMILES: C11, S2, O8, C12, C9, N4, C5, N14


atom x y z
H1 0.809 2.162 -1.711
O2 0.951 -2.040 0.341
C3 1.378 -0.672 0.281
C4 0.813 -1.239 1.509
H5 -0.204 -0.981 1.774
H6 1.479 -1.493 2.323
C7 0.563 0.212 -0.535
H8 -2.408 0.258 0.284
C9 0.405 1.275 -1.262
H10 -1.245 -0.127 -1.781
H11 -2.371 1.706 -0.441
H12 2.451 -0.544 0.218
N13 -1.786 0.999 -0.016
C14 -0.834 0.487 -0.983

Bonds of each atom but hydrogen, with their lengths:
O2: C3 1.434, C4 1.423
C3: O2 1.434, C4 1.466, C7 1.453, H12 1.082
C4: O2 1.423, C3 1.466, H5 1.082, H6 1.082
C7: C3 1.453, C9 1.297, C14 1.493
C9: H1 1.073, C7 1.297, C14 1.495
N13: H8 1.013, H11 1.011, C14 1.450
C14: C7 1.493, C9 1.495, H10 1.088, N13 1.450

Double bond: C7=C9

SMILES: N[C@H]1C=C1[C@H]1CO1

Atoms in the order of the SMILES: N13, C14, C9, C7, C3, C4, O2


atom x y z
H1 0.977 1.614 -0.794
H2 0.089 -2.795 2.139
H3 0.046 3.711 -1.680
C4 0.659 -2.102 1.516
H5 -0.014 1.302 -2.220
H6 1.308 -1.945 -0.539
H7 -1.924 0.545 -0.671
H8 -0.016 -0.305 2.637
C9 -0.885 0.650 -0.378
C10 -0.432 -0.037 0.640
H11 -0.668 3.372 -0.084
C12 0.726 -2.618 0.090
H13 1.188 -3.602 0.057
C14 -0.581 3.024 -1.113
C15 0.041 -0.733 1.642
H16 -0.271 -2.692 -0.344
C17 -0.046 1.612 -1.173
H18 1.662 -2.066 1.949
F19 -1.853 3.066 -1.674

Bonds of each atom but hydrogen, with their lengths:
C4: H2 1.092, C12 1.518, C15 1.507, H18 1.093
C9: H7 1.085, C10 1.309, C17 1.504
C10: C9 1.309, C15 1.308
C12: C4 1.518, H6 1.090, H13 1.088, H16 1.090
C14: H3 1.089, H11 1.090, C17 1.511, F19 1.391
C15: C4 1.507, H8 1.085, C10 1.308
C17: H1 1.091, H5 1.092, C9 1.504, C14 1.511
F19: C14 1.391

Double bonds: C9=C10, C10=C15

SMILES: CCC=C=CCCF

Atoms in the order of the SMILES: C12, C4, C15, C10, C9, C17, C14, F19


atom x y z
H1 0.952 -1.558 1.587
C2 1.263 -1.789 -0.591
H3 -1.940 0.973 1.242
H4 -2.589 0.034 -0.709
C5 -0.864 0.821 1.148
C6 0.846 -0.380 -0.294
H7 0.489 -2.539 -0.648
H8 -0.521 0.276 2.029
C9 -1.577 -0.275 -0.935
C10 0.832 2.502 1.902
F11 -2.475 -0.639 -3.042
C12 -0.163 2.148 1.091
H13 -0.495 2.831 0.317
F14 -0.330 -0.726 -2.901
H15 1.449 0.398 -0.743
H16 2.086 -1.933 -1.274
C17 1.546 -1.195 0.761
H18 1.312 3.467 1.815
C19 -1.459 -0.992 -2.239
H20 1.186 1.835 2.676
F21 -1.530 -2.328 -2.107
C22 -0.580 0.004 -0.091
H23 2.561 -0.932 1.011

Bonds of each atom but hydrogen, with their lengths:
C2: C6 1.499, H7 1.079, H16 1.079, C17 1.504
C5: H3 1.091, H8 1.091, C12 1.502, C22 1.511
C6: C2 1.499, H15 1.082, C17 1.506, C22 1.491
C9: H4 1.082, C19 1.493, C22 1.336
C10: C12 1.332, H18 1.081, H20 1.081
F11: C19 1.342
C12: C5 1.502, C10 1.332, H13 1.084
F14: C19 1.336
C17: H1 1.080, C2 1.504, C6 1.506, H23 1.078
C19: C9 1.493, F11 1.342, F14 1.336, F21 1.344
F21: C19 1.344
C22: C5 1.511, C6 1.491, C9 1.336

Double bonds: C9=C22, C10=C12

SMILES: C=CC/C(=C/C(F)(F)F)C1CC1

Atoms in the order of the SMILES: C10, C12, C5, C22, C9, C19, F11, F21, F14, C6, C17, C2